**Conformers, calculated (gas phase, atoms numbered as in the SMILES, hydrogens last, ±0.004 eV)**

CSc1nccnc1/C(N)=C/c1ccnc(N)n1:

conformer  shape                                                                                                                                   relative energy (eV)
1          C1-S2-C3-N4 -5°; N7-C8-C9-N10 34°; C8-C9-N10-H24 -21°; C9-C11-C12-C13 -177°; N15-C16-N17-H29 -160°; hydrogen bond N10-H···N18 2.00 Å    0.000
2          C1-S2-C3-N4 5°; N7-C8-C9-N10 -33°; C8-C9-N10-H24 169°; C9-C11-C12-C13 180°; N15-C16-N17-H29 -162°; hydrogen bond N10-H···N18 2.00 Å     0.007
3          C1-S2-C3-N4 0°; N7-C8-C9-N10 -133°; C8-C9-N10-H24 -172°; C9-C11-C12-C13 -179°; N15-C16-N17-H29 -160°; hydrogen bond N10-H···N18 1.98 Å  0.114

CSc1nccnc1/C(N)=C\c1ccnc(N)n1:

conformer  shape                                                                                               relative energy (eV)
1          C1-S2-C3-N4 -3°; N7-C8-C9-N10 61°; C8-C9-N10-H24 -162°; C9-C11-C12-C13 -167°; N15-C16-N17-H29 18°   0.000
2          C1-S2-C3-N4 -2°; N7-C8-C9-N10 64°; C8-C9-N10-H24 166°; C9-C11-C12-C13 -171°; N15-C16-N17-H29 -162°  0.049
3          C1-S2-C3-N4 -4°; N7-C8-C9-N10 70°; C8-C9-N10-H24 24°; C9-C11-C12-C13 -179°; N15-C16-N17-H29 162°    0.053
4          C1-S2-C3-N4 -2°; N7-C8-C9-N10 59°; C8-C9-N10-H24 -162°; C9-C11-C12-C13 32°; N15-C16-N17-H29 163°    0.062

CSc1nccnn1:

conformer  shape              relative energy (eV)
1          C1-S2-C3-N4 -180°  0.000
2          C1-S2-C3-N4 0°     0.028